## Calculated bond dissociation enthalpy by substituent (isolated molecules, 298.15 K, machine-learned potential, ±0.5 kcal/mol)

{"substituent": "methylthio", "molecule": "CSC1CCN(C(N)=O)C1", "product": "CSC1[CH]CN(C(N)=O)C1 + [H]", "bond_dissociation_enthalpy_kcal_per_mol": 98.2}
{"substituent": "aminomethyl", "molecule": "NCC1CCN(C(N)=O)C1", "product": "NCC1[CH]CN(C(N)=O)C1 + [H]", "bond_dissociation_enthalpy_kcal_per_mol": 98.8}
{"substituent": "phenyl", "molecule": "NC(=O)N1CCC(c2ccccc2)C1", "product": "NC(=O)N1C[CH]C(c2ccccc2)C1 + [H]", "bond_dissociation_enthalpy_kcal_per_mol": 99.2}
{"substituent": "cyclopropyl", "molecule": "NC(=O)N1CCC(C2CC2)C1", "product": "NC(=O)N1C[CH]C(C2CC2)C1 + [H]", "bond_dissociation_enthalpy_kcal_per_mol": 99.3}
{"substituent": "hydroxymethyl", "molecule": "NC(=O)N1CCC(CO)C1", "product": "NC(=O)N1C[CH]C(CO)C1 + [H]", "bond_dissociation_enthalpy_kcal_per_mol": 99.3}
{"substituent": "amino", "molecule": "NC(=O)N1CCC(N)C1", "product": "NC(=O)N1C[CH]C(N)C1 + [H]", "bond_dissociation_enthalpy_kcal_per_mol": 100.1}
{"substituent": "methoxy", "molecule": "COC1CCN(C(N)=O)C1", "product": "COC1[CH]CN(C(N)=O)C1 + [H]", "bond_dissociation_enthalpy_kcal_per_mol": 100.6}
{"substituent": "cyano", "molecule": "N#CC1CCN(C(N)=O)C1", "product": "N#CC1[CH]CN(C(N)=O)C1 + [H]", "bond_dissociation_enthalpy_kcal_per_mol": 100.8}